## Enthalpies of homolysis, calculated (isolated molecules, 298.15 K, ±2 kJ/mol)

### C1=C(Oc2ccccc2)CCC1

| bond | radicals formed | enthalpy of homolysis (kJ/mol) |
| --- | --- | --- |
| C-O | [O]C1=CCCC1 + [c]1ccccc1 | 308 |
| C-O | [C]1=CCCC1 + [O]c1ccccc1 | 350 |
| C-H | [CH]1C=C(Oc2ccccc2)CC1 + [H] | 357 |
| C-H | [CH]1CCC=C1Oc1ccccc1 + [H] | 361 |
| C-H | [CH]1CC=C(Oc2ccccc2)C1 + [H] | 405 |
| C-H | [c]1cccc(OC2=CCCC2)c1 + [H] | 471 |
| C-H | [c]1ccc(OC2=CCCC2)cc1 + [H] | 474 |
| C-H | [c]1ccccc1OC1=CCCC1 + [H] | 475 |
| C-H | [C]1=C(Oc2ccccc2)CCC1 + [H] | 483 |

### C1=C(c2ccccc2)C(c2ccco2)CC1

| bond | radicals formed | enthalpy of homolysis (kJ/mol) |
| --- | --- | --- |
| C-H | C1=C(c2ccccc2)[C](c2ccco2)CC1 + [H] | 321 |
| C-H | [CH]1C=C(c2ccccc2)C(c2ccco2)C1 + [H] | 337 |
| C-C | [CH]1CCC=C1c1ccccc1 + [c]1ccco1 | 411 |
| C-H | [CH]1CC=C(c2ccccc2)C1c1ccco1 + [H] | 412 |
| C-H | [c]1ccccc1C1=CCCC1c1ccco1 + [H] | 469 |
| C-H | [c]1cccc(C2=CCCC2c2ccco2)c1 + [H] | 470 |
| C-H | [c]1ccc(C2=CCCC2c2ccco2)cc1 + [H] | 472 |
| C-H | [C]1=C(c2ccccc2)C(c2ccco2)CC1 + [H] | 474 |
| C-H | [c]1ccc(C2CCC=C2c2ccccc2)o1 + [H] | 500 |
| C-H | [c]1coc(C2CCC=C2c2ccccc2)c1 + [H] | 501 |
| C-H | [c]1ccoc1C1CCC=C1c1ccccc1 + [H] | 503 |
| C-C | [C]1=CCCC1c1ccco1 + [c]1ccccc1 | 509 |

### C1=C(c2ccncc2)C(c2ccco2)CC1

| bond | radicals formed | enthalpy of homolysis (kJ/mol) |
| --- | --- | --- |
| C-H | C1=C(c2ccncc2)[C](c2ccco2)CC1 + [H] | 323 |
| C-H | [CH]1C=C(c2ccncc2)C(c2ccco2)C1 + [H] | 336 |
| C-C | [CH]1CCC=C1c1ccncc1 + [c]1ccco1 | 411 |
| C-H | [CH]1CC=C(c2ccncc2)C1c1ccco1 + [H] | 412 |
| C-H | [c]1cc(C2=CCCC2c2ccco2)ccn1 + [H] | 449 |
| C-H | [c]1cnccc1C1=CCCC1c1ccco1 + [H] | 471 |
| C-H | [C]1=C(c2ccncc2)C(c2ccco2)CC1 + [H] | 475 |
| C-H | [c]1ccc(C2CCC=C2c2ccncc2)o1 + [H] | 501 |
| C-H | [c]1coc(C2CCC=C2c2ccncc2)c1 + [H] | 501 |
| C-H | [c]1ccoc1C1CCC=C1c1ccncc1 + [H] | 503 |
| C-C | [C]1=CCCC1c1ccco1 + [c]1ccncc1 | 509 |

### C1=C(c2ccncc2)CCC1

| bond | radicals formed | enthalpy of homolysis (kJ/mol) |
| --- | --- | --- |
| C-H | [CH]1C=C(c2ccncc2)CC1 + [H] | 332 |
| C-H | [CH]1CCC=C1c1ccncc1 + [H] | 359 |
| C-H | [CH]1CC=C(c2ccncc2)C1 + [H] | 405 |
| C-H | [c]1cc(C2=CCCC2)ccn1 + [H] | 448 |
| C-H | [c]1cnccc1C1=CCCC1 + [H] | 472 |
| C-H | [C]1=C(c2ccncc2)CCC1 + [H] | 475 |
| C-C | [C]1=CCCC1 + [c]1ccncc1 | 505 |

### C1=CC(C2CCC2)CC1

| bond | radicals formed | enthalpy of homolysis (kJ/mol) |
| --- | --- | --- |
| C-C | [CH]1C=CCC1 + [CH]1CCC1 | 313 |
| C-H | C1=C[C](C2CCC2)CC1 + [H] | 345 |
| C-H | [CH]1C=CC(C2CCC2)C1 + [H] | 353 |
| C-H | [CH]1CC=CC1C1CCC1 + [H] | 406 |
| C-H | C1=CC([C]2CCC2)CC1 + [H] | 412 |
| C-H | [CH]1CC(C2C=CCC2)C1 + [H] | 418 |
| C-H | [CH]1CCC1C1C=CCC1 + [H] | 420 |
| C-H | [C]1=CC(C2CCC2)CC1 + [H] | 475 |
| C-H | [C]1=CCCC1C1CCC1 + [H] | 476 |

### C1=CC(C2CO2)CC1

| bond | radicals formed | enthalpy of homolysis (kJ/mol) |
| --- | --- | --- |
| C-C | [CH]1C=CCC1 + [CH]1CO1 | 338 |
| C-H | C1=C[C](C2CO2)CC1 + [H] | 342 |
| C-H | [CH]1C=CC(C2CO2)C1 + [H] | 354 |
| C-H | [CH]1CC=CC1C1CO1 + [H] | 407 |
| C-H | C1=CC([C]2CO2)CC1 + [H] | 429 |
| C-H | [CH]1OC1C1C=CCC1 + [H] | 434 |
| C-H | [C]1=CC(C2CO2)CC1 + [H] | 476 |
| C-H | [C]1=CCCC1C1CO1 + [H] | 478 |